# Computed tautomers (isolated molecules, 298.15 K, from a machine-learned potential, ±2 kJ/mol)

tautomer A: tautomer B | ΔH (A to B) (kJ/mol) | ΔG (A to B) (kJ/mol)
- CSCN=C(O)CC(=O)O: CSCNC(=O)CC(=O)O | -53.2 | -53.5
- CSCNC(=O)C=C(O)O: CSCNC(=O)CC(=O)O | -33.2 | -35.5
- CSCN=C(O)C=C(O)O: CSCNC(=O)CC(=O)O | -87.9 | -91.1
- CSCNC(O)=CC(=O)O: CSCNC(=O)CC(=O)O | -28.8 | -31.4
- FC(F)(F)c1ccc2[nH]cnc2c1: FC(F)(F)c1ccc2nc[nH]c2c1 | -0.5 | -0.5
- O=c1ccc(-c2ccccc2)c[nH]1: Oc1ccc(-c2ccccc2)cn1 | -4.4 | -3.8
- OC=C1CCCSC1Cl: O=CC1CCCSC1Cl | -28.8 | -28.2
- C=C(O)OC=C(O)ON=CC#CC: CC#CC=NOC(=O)COC(C)=O | -207.8 | -207.3
- C=C(O)OCC(=O)ON=CC#CC: CC#CC=NOC(=O)COC(C)=O | -114.4 | -116.8
- CC#CC=NOC(O)=COC(C)=O: CC#CC=NOC(=O)COC(C)=O | -99.4 | -96.3